# Electron affinities of radicals (calculated, isolated molecules, 298.15 K, ±2 kJ/mol)

radical: anion; electron affinity (kJ/mol)
O=C[CH]C(O)CCl: O=C[CH-]C(O)CCl; 246
[O]C(CCl)CC=O: O=CCC([O-])CCl; 272
C=CCC(C)[N]C(C)=O: C=CCC(C)[N-]C(C)=O; 265
[CH2]C(=O)NC(C)CC=C: C=CCC(C)NC([CH2-])=O; 155
[C]#Cc1c[nH]c(N(C)C)n1: [C-]#Cc1c[nH]c(N(C)C)n1; 252
C#CC1=C[N]C(N(C)C)=N1: C#Cc1c[n-]c(N(C)C)n1; 205
COC(=O)[C]1NC(=O)C1S(C)=O: COC(=O)[C-]1NC(=O)C1S(C)=O; 193
COC(=O)C1[N]C(=O)C1S(C)=O: COC(=O)C1[N-]C(=O)C1S(C)=O; 352
COC(=O)C1NC(=O)[C]1S(C)=O: COC(=O)C1NC(=O)[C-]1S(C)=O; 283
[CH2]S(=O)C1C(=O)NC1C(=O)OC: [CH2-]S(=O)C1C(=O)NC1C(=O)OC; 212
ClC1=NC=C[N]1: Clc1ncc[n-]1; 281
[CH2]C(=O)Nc1ccc(C(=O)O)nn1: [CH2-]C(=O)Nc1ccc(C(=O)O)nn1; 261
CC(=O)[N]c1ccc(C(=O)O)nn1: CC(=O)[N-]c1ccc(C(=O)O)nn1; 370
CC(=O)Nc1ccc(C([O])=O)nn1: CC(=O)Nc1ccc(C(=O)[O-])nn1; 367
[CH2]C(=O)COc1cccc(Cl)c1: [CH2-]C(=O)COc1cccc(Cl)c1; 224
CC(=O)[CH]Oc1cccc(Cl)c1: CC(=O)[CH-]Oc1cccc(Cl)c1; 196